## Calculated heats of reaction (isolated molecules, 298.15 K, ±2 kJ/mol)

reaction: type | ΔH (kJ/mol) | ΔG (kJ/mol)
- C=C(C)C1COOC1 + Br = CC(C)(Br)C1COOC1: addition of hydrogen bromide to the C=C bond | -78 | -28
- C=CC1COOC1 + ClCl = C=CC1COOC1Cl + Cl: chlorination of a saturated carbon | -132 | -130
- CC#CC1COOC1 + ClCl = CC#CC1COOC1Cl + Cl: chlorination of a saturated carbon | -133 | -130
- CC(=O)C1COOC1 + C#N = CC(O)(C#N)C1COOC1: addition of hydrogen cyanide to the carbonyl group | -48 | 3
- CC(C)C1COOC1 + C = CC1COOC1 + CCC: exchange of groups with methane | 18 | 9
- CCC1COOC1 + ClCl = CC(Cl)C1COOC1 + Cl: chlorination of a saturated carbon | -131 | -128